# Calculated electron affinities of radicals (isolated molecules, 298.15 K, ±0.6 kcal/mol)

radical: anion | electron affinity (kcal/mol)
- COC(=O)C1=CC=C[N]1: COC(=O)c1ccc[n-]1 | 64.9
- COCC1=CC=C(c2ccc([N+](=O)[O-])cc2)[N]1: COCc1ccc(-c2ccc([N+](=O)[O-])cc2)[n-]1 | 69.3
- COc1ccc(C2=CC=C(C(C)C)[N]2)cc1: COc1ccc(-c2ccc(C(C)C)[n-]2)cc1 | 48.9
- COc1ccc(-c2ccc([CH]C(=O)O)[nH]2)cc1: COc1ccc(-c2ccc([CH-]C(=O)O)[nH]2)cc1 | 42.7
- COc1ccc(C2=CC=C(CC(=O)O)[N]2)cc1: COc1ccc(-c2ccc(CC(=O)O)[n-]2)cc1 | 67.5